Electron affinities of radicals (computed, gas phase, 298.15 K, ±0.5 kcal/mol)

{"radical": "COc1cccc(NC(=O)[CH]CO)c1", "anion": "COc1cccc(NC(=O)[CH-]CO)c1", "electron_affinity_kcal_per_mol": 50.5}
{"radical": "[CH2]C(=O)Nc1nc(C(C)C)c[nH]1", "anion": "[CH2-]C(=O)Nc1nc(C(C)C)c[nH]1", "electron_affinity_kcal_per_mol": 51.0}
{"radical": "CC(=O)NC1=NC(C(C)C)=C[N]1", "anion": "CC(=O)Nc1nc(C(C)C)c[n-]1", "electron_affinity_kcal_per_mol": 59.2}
{"radical": "CC(=O)[N]c1nc(C(C)C)c[nH]1", "anion": "CC(=O)[N-]c1nc(C(C)C)c[nH]1", "electron_affinity_kcal_per_mol": 62.9}
{"radical": "COc1cccc([N]C(=O)CCO)c1", "anion": "COc1cccc([N-]C(=O)CCO)c1", "electron_affinity_kcal_per_mol": 69.8}